A distorted molecule: calculated positions (Å) and forces (eV/Å, ±0.009); atoms in the order of the SMILES, hydrogens last

## C=C/C=C(\C(=O)B(O)O)c1cccs1

Energy above the relaxed shape: 4.950 eV

atom x y z Fx Fy Fz
C1 -0.357 3.099 -2.633 -0.432 -0.808 0.932
C2 -0.478 1.742 -2.138 3.157 10.729 3.259
C3 -0.188 1.475 -0.768 0.360 5.860 -1.233
C4 -0.324 0.398 -0.126 -0.572 -7.561 0.366
C5 -0.619 -0.898 -1.065 -0.579 4.265 1.694
O6 -1.508 -0.908 -1.877 -1.590 0.497 -0.871
B7 0.213 -2.105 -1.150 5.611 -8.623 2.921
O8 -0.106 -3.277 -1.878 -1.377 4.040 -0.202
O9 1.329 -2.569 -0.197 -5.936 -8.929 -11.028
C10 0.082 0.089 1.228 -1.057 -0.872 -1.161
C11 -0.296 -0.925 2.006 -1.863 -2.206 3.971
C12 0.279 -0.807 3.418 -3.463 -3.896 -2.306
C13 1.175 0.137 3.483 0.287 0.763 -0.075
S14 1.236 0.921 2.006 3.625 4.224 0.304
H15 -0.141 3.970 -1.893 -0.162 -1.787 -1.318
H16 -0.568 3.483 -3.725 0.363 -1.354 2.305
H17 -0.797 1.136 -2.753 -2.889 -6.420 -5.794
H18 0.095 2.365 -0.171 0.042 -0.372 -0.500
H19 -0.879 -2.888 -2.373 0.675 -1.246 0.074
H20 1.491 -1.933 0.263 3.422 11.437 8.906
H21 -1.115 -1.660 1.823 0.868 0.722 -0.151
H22 -0.035 -1.490 4.238 0.376 0.649 -0.797
H23 1.643 0.360 4.389 1.138 0.887 0.702